# Reaction thermochemistry (calculated, gas phase, 298.15 K, ±0.03 eV)

| reaction | reaction enthalpy (eV) | ΔG (eV) |
| --- | --- | --- |
| C#CCc1cnco1 + O[N+](=O)[O-] → C#CCc1ocnc1[N+](=O)[O-] + O | -1.087 | -1.019 |
| C#CCc1cnco1 + ClCl → C#CC(Cl)c1cnco1 + Cl | -1.069 | -1.043 |
| C#CCc1cnco1 + O[N+](=O)[O-] → C#CCc1cnc([N+](=O)[O-])o1 + O | -0.838 | -0.781 |
| C#CCc1cnco1 + C → C#CC + Cc1cnco1 | -0.056 | -0.103 |
| N#CCC(=S)CCO + ClCl → N#CCC(=S)CC(O)Cl + Cl | -1.402 | -1.383 |
| N#CCC(=S)CCO + C → CCC(=S)CC#N + CO | 0.280 | 0.172 |
| N#CCC(=S)CCO → C=CC(=S)CC#N + O | 0.317 | -0.169 |
| N#CCC(=S)CCO + ClCl → N#CC(Cl)C(=S)CCO + Cl | -0.903 | -0.882 |